Distorted molecules, computed positions (Å) and forces (kJ/mol/Å, ±0.9). Atoms in the order of the SMILES, hydrogens last

CC(=S)c1ccco1:

Energy above the relaxed shape: 16.4 kJ/mol

14
positions, forces
C -0.707 0.701 2.074 -8.3 25.1 92.7
C 0.494 0.209 1.345 -14.1 32.1 13.4
S 1.933 0.037 2.089 23.8 -9.8 -2.0
C 0.299 -0.058 -0.049 248.5 -119.6 -29.7
C 1.189 -0.545 -1.010 -125.4 12.1 -13.7
C 0.415 -0.681 -2.223 92.0 48.6 58.9
C -0.823 -0.222 -1.884 54.9 -76.1 -1.5
O -0.913 0.071 -0.568 -114.9 67.5 -78.2
H -0.446 0.905 3.129 -23.1 -16.9 -59.8
H -1.512 -0.021 2.010 -12.5 -27.0 10.6
H -1.113 1.601 1.624 10.5 22.0 -14.4
H 2.214 -0.812 -0.847 14.0 8.9 7.0
H 0.800 -0.983 -3.206 -47.4 17.2 64.3
H -1.706 -0.151 -2.440 -97.9 15.9 -47.7

C/N=C(/CCCl)C(C)=O:

Energy above the relaxed shape: 287.4 kJ/mol

19
positions, forces
C -1.256 1.742 -0.957 -94.8 -81.1 -84.5
N -1.199 0.513 -0.329 -178.0 -284.2 203.0
C -0.227 0.090 0.374 -28.6 284.5 -137.8
C -0.254 -1.173 1.202 355.8 -53.0 -1.2
C -1.188 -2.239 0.675 87.9 451.0 -379.1
Cl -0.600 -2.758 -0.974 0.3 -33.1 62.6
C 1.031 1.020 0.306 71.3 -292.8 545.2
C 1.957 0.572 -0.792 314.6 633.9 218.9
O 1.317 1.590 1.398 -32.6 -38.0 -338.3
H -0.481 2.340 -0.844 451.2 253.7 94.9
H -1.252 1.592 -1.984 -73.5 -30.9 -201.6
H -1.988 2.444 -0.682 -192.5 -6.4 50.4
H 0.938 -1.538 1.148 -299.4 52.5 50.2
H -0.504 -0.964 2.271 32.8 8.6 -77.7
H -2.072 -1.677 0.377 -48.5 -58.4 54.4
H -1.258 -2.995 1.306 -63.2 -339.6 231.2
H 1.603 1.180 -1.600 19.4 -85.8 -145.1
H 3.085 1.019 -0.501 -274.7 -41.8 -72.6
H 2.253 -0.392 -0.760 -47.6 -339.1 -72.7

N#Cc1ccc([C@@H]2N[C@H]2[C@H]2CO2)cc1:

Energy above the relaxed shape: 583.3 kJ/mol

24
positions, forces
N -1.616 5.809 0.627 -57.9 84.7 9.2
C -1.455 4.700 0.354 97.0 63.1 14.4
C -0.938 3.439 0.103 259.9 -493.9 -60.1
C 0.568 3.043 -0.177 -361.1 432.2 208.7
C 0.986 1.782 -0.157 -1640.9 25.8 280.5
C -0.140 0.701 -0.304 841.4 129.0 13.0
C 0.517 -0.568 -0.520 -136.0 -174.6 -81.9
N -0.608 -1.793 -0.780 -215.1 304.0 -155.4
C 0.207 -1.738 0.267 -101.5 -84.7 775.4
C 1.140 -2.916 0.529 226.1 957.0 568.4
C 0.897 -4.149 0.094 -99.7 -484.9 3.3
O 1.766 -3.279 -0.601 131.4 -99.1 -257.7
C -1.377 0.975 -0.122 -357.7 36.9 86.2
C -1.733 2.307 0.212 -438.4 170.4 -3.6
H 1.159 3.969 -0.093 40.0 -85.8 -52.7
H 1.792 1.717 -0.447 1417.4 -249.4 -431.0
H 1.437 -0.666 -1.085 -31.1 21.3 -33.4
H -0.142 -2.215 -1.491 132.7 -205.4 -282.1
H -0.479 -1.453 1.289 204.5 -78.3 -225.5
H 1.883 -2.537 1.503 -189.0 -169.0 -245.9
H -0.093 -4.370 -0.263 0.0 -26.7 -66.2
H 1.423 -4.880 0.674 -6.4 -84.3 -28.0
H -2.049 0.107 -0.207 -20.2 84.0 14.2
H -2.922 2.535 0.438 304.7 -72.7 -49.5

NCC(=O)CC(=O)S:

Energy above the relaxed shape: 88.8 kJ/mol

15
positions, forces
N -1.206 2.299 0.402 -3.7 -58.6 264.5
C -0.127 1.448 -0.014 -115.3 -99.0 -380.5
C 0.093 0.081 0.589 202.3 278.6 -359.2
O -0.467 -0.173 1.555 -305.4 -224.6 530.5
C 1.124 -0.818 -0.023 125.3 202.6 -197.7
C 0.560 -1.730 -1.004 -217.2 -122.6 -244.9
O 0.779 -1.705 -2.196 55.7 12.7 62.7
S -0.777 -2.871 -0.524 69.4 59.9 63.5
H -2.110 1.769 0.301 126.2 78.0 52.7
H -0.993 2.448 1.448 -121.9 -14.4 -189.0
H 0.790 1.946 -0.074 149.2 102.0 43.0
H -0.303 1.289 -1.129 22.3 -20.5 91.8
H 1.519 -1.420 0.724 113.2 -70.1 154.7
H 1.886 -0.197 -0.631 -88.0 -98.4 124.8
H -0.824 -2.440 0.757 -12.0 -25.7 -16.9